# Enthalpies of homolysis of O=C(O)COC(=O)OCC1CC1 (calculated, gas phase, 298.15 K, machine-learned potential, ±2 kJ/mol)

bond  radicals formed                 enthalpy of homolysis (kJ/mol)
C-O   [CH2]C(=O)O + [O]C(=O)OCC1CC1   345.3
C-O   [O]C(=O)OCC(=O)O + [CH2]C1CC1   373.1
C-C   O=[C]O + [CH2]OC(=O)OCC1CC1     376.4
C-H   O=C(O)[CH]OC(=O)OCC1CC1 + [H]   389.5
C-H   O=C(O)COC(=O)O[CH]C1CC1 + [H]   406.3
C-C   [CH2]OC(=O)OCC(=O)O + [CH]1CC1  418.3
C-O   [O]CC(=O)O + O=[C]OCC1CC1       430.3
C-O   O=[C]OCC(=O)O + [O]CC1CC1       434.7
C-H   O=C(O)COC(=O)OC[C]1CC1 + [H]    452.4
C-H   O=C(O)COC(=O)OCC1[CH]C1 + [H]   455.8
C-O   O=[C]COC(=O)OCC1CC1 + [OH]      456.9
O-H   [O]C(=O)COC(=O)OCC1CC1 + [H]    465.3